Heats of reaction, calculated (isolated molecules, 298.15 K, ±2 kJ/mol)

| reaction | type | heat of reaction (kJ/mol) |
| --- | --- | --- |
| CN=C(C)N(C)C + ClCl = CC(=NCCl)N(C)C + Cl | chlorination of a saturated carbon | -133.6 |